Calculated isomers (isolated molecules, 298.15 K, ±0.012 eV)

C8H8N2O3:

isomer: enthalpy above the lowest of these (eV)
O=[N+]([O-])/C=C/OCc1ccncc1: 0.000
O=[N+]([O-])/C=C\OCc1ccncc1: 0.171

C11H18O2S2:

COC(=O)[C@]12CCCC[C@@H]1[C@@H](SC)SC2: 0.021
COC(=O)[C@]12CCCC[C@H]1[C@@H](SC)SC2: 0.078
COC(=O)[C@]12CCCC[C@@H]1[C@H](SC)SC2: 0.178
COC(=O)[C@]12CCCC[C@H]1[C@H](SC)SC2: 0.000

C16H27NO2:

CC(C)[C@H]1CC[C@@H](O[C@@H](c2ccno2)C(C)(C)C)C1: 0.033
CC(C)[C@H]1CC[C@H](O[C@H](c2ccno2)C(C)(C)C)C1: 0.000
CC(C)[C@H]1CC[C@H](O[C@@H](c2ccno2)C(C)(C)C)C1: 0.002
CC(C)[C@H]1CC[C@@H](O[C@H](c2ccno2)C(C)(C)C)C1: 0.021

C11H13N3O3S2:

CC(C)[C@]1(S)NC[C@H](OC(=O)c2coc(C#N)n2)S1: 0.000
CC(C)[C@]1(S)NC[C@@H](OC(=O)c2coc(C#N)n2)S1: 0.061

C12H19N3O2S:

CC[C@]1(NC(=O)c2cscn2)CCC[C@@H](NO)C1: 0.009
CC[C@]1(NC(=O)c2cscn2)CCC[C@H](NO)C1: 0.000

C15H20O:

COc1ccc([C@H]2C[C@@H]3CCC[C@H]2C3)cc1: 0.000
COc1ccc([C@H]2C[C@H]3CCC[C@@H]2C3)cc1: 0.037

C6H8O:

CCC#CCC=O: 0.961
C=C/C=C/C(C)=O: 0.000

C6H15O4PS:

CP(C)[C@H](O)[C@@H](O)CS(C)(=O)=O: 0.000
CP(C)[C@H](O)[C@H](O)CS(C)(=O)=O: 0.020